Enthalpies of isomers (calculated, gas phase, 298.15 K)

C13H19F3N6S (±0.3 kcal/mol):

isomer                                               ΔH relative to the lowest isomer listed (kcal/mol)
CN(c1ccnnn1)[C@@]1(C(F)(F)F)CSCN[C@H]2NCCC[C@@H]21   0.0
CN(c1ccnnn1)[C@@]1(C(F)(F)F)CSCN[C@@H]2NCCC[C@H]21   2.1
CN(c1ccnnn1)[C@@]1(C(F)(F)F)CSCN[C@@H]2NCCC[C@@H]21  3.3
CN(c1ccnnn1)[C@@]1(C(F)(F)F)CSCN[C@H]2NCCC[C@H]21    8.4

C10H19BO2 (±0.2 kcal/mol):

isomer                            ΔH relative to the lowest isomer listed (kcal/mol)
CC(C)(C)[C@@H]1C=CCC[C@@H]1B(O)O  0.0
CC(C)(C)[C@@H]1C=CCC[C@H]1B(O)O   0.2

C10H11NOS (±0.2 kcal/mol):

isomer                   ΔH relative to the lowest isomer listed (kcal/mol)
O=C(CC1CC1)/N=C/c1cccs1  0.0
O=C(CC1CC1)/N=C\c1cccs1  2.8

C6H9NO (±0.18 kcal/mol):

isomer         ΔH relative to the lowest isomer listed (kcal/mol)
C=CC/N=C/CC=O  0.0
C=CC/N=C\CC=O  3.5

C8H13NO (±0.2 kcal/mol):

isomer                   ΔH relative to the lowest isomer listed (kcal/mol)
N#CC[C@@H]1CC[C@H]1CCO   0.0
N#CC[C@@H]1CC[C@@H]1CCO  2.1

C10H11N3O3 (±0.3 kcal/mol):

isomer                                       ΔH relative to the lowest isomer listed (kcal/mol)
CC(=O)N[N@@]1C[C@@H]1c1ccc([N+](=O)[O-])cc1  0.0
CC(=O)N[N@@]1C[C@H]1c1ccc([N+](=O)[O-])cc1   2.8

C12H11NO2 (±0.2 kcal/mol):

isomer                           ΔH relative to the lowest isomer listed (kcal/mol)
CO[C@@H](C=O)/C=C/c1ccc(C#N)cc1  0.0
CO[C@@H](C=O)/C=C\c1ccc(C#N)cc1  1.1

C5H8N2S (±0.4 kcal/mol):

isomer                ΔH relative to the lowest isomer listed (kcal/mol)
Cc1scnc1CN            0.0
NCc1cc(N)cs1          3.3
CSc1cc(N)c[nH]1       5.3
C[C@@]1(C#N)CNCS1     7.1
CN(C)c1ccsn1          7.9
N#C[C@@H]1CCSCN1      8.0
CCCc1nncs1            10.4
C[C@@H]1SNC[C@H]1C#N  11.9